## Electron affinities of radicals (computed, gas phase, 298.15 K, ±0.5 kcal/mol)

| radical | anion | electron affinity (kcal/mol) |
| --- | --- | --- |
| ClC#CC1=NN=C(Cl)[N]1 | ClC#Cc1nnc(Cl)[n-]1 | 88.4 |